# Electron affinities of radicals, computed (isolated molecules, 298.15 K, ±2 kJ/mol)

| radical | anion | electron affinity (kJ/mol) |
| --- | --- | --- |
| [CH2]C(=O)c1cccc(C(=O)NCC(F)(F)F)c1 | [CH2-]C(=O)c1cccc(C(=O)NCC(F)(F)F)c1 | 238.9 |
| CC(=O)c1cccc(C(=O)[N]CC(F)(F)F)c1 | CC(=O)c1cccc(C(=O)[N-]CC(F)(F)F)c1 | 360.9 |
| [CH2]C(=O)NCS(=O)(=O)NCC(C)(C)C | [CH2-]C(=O)NCS(=O)(=O)NCC(C)(C)C | 229.7 |
| CC(=O)[N]CS(=O)(=O)NCC(C)(C)C | CC(=O)[N-]CS(=O)(=O)NCC(C)(C)C | 356.1 |
| CC(=O)N[CH]S(=O)(=O)NCC(C)(C)C | CC(=O)N[CH-]S(=O)(=O)NCC(C)(C)C | 207.9 |
| CC(=O)NCS(=O)(=O)[N]CC(C)(C)C | CC(=O)NCS(=O)(=O)[N-]CC(C)(C)C | 322.1 |
| N#C[C]1CN(Br)CCO1 | N#C[C-]1CN(Br)CCO1 | 156.9 |